# Computed geometry and vibrations of c1nc(CCCc2nnns2)co1, C7H8N4OS (gas phase, Å, at the energy minimum)

21
C7H8N4OS
C -2.4952 1.5561 -0.6876
N -1.6048 0.7521 -0.2147
C -0.4431 1.5281 -0.1320
C 0.8449 0.9788 0.3754
C 1.4843 -0.0623 -0.5470
C 0.6343 -1.3143 -0.7909
C 0.3502 -2.0586 0.4722
N 1.2141 -2.8917 1.0018
N 0.7511 -3.4309 2.1567
N -0.4156 -3.0501 2.5166
S -1.0515 -1.9456 1.4282
C -0.7378 2.7700 -0.5751
O -2.0574 2.8035 -0.9365
H -3.5285 1.3500 -0.9015
H 1.5446 1.8032 0.5121
H 0.6768 0.5426 1.3622
H 2.4385 -0.3685 -0.1172
H 1.6933 0.3965 -1.5147
H -0.3008 -1.0482 -1.2768
H 1.1841 -1.9909 -1.4434
H -0.1814 3.6806 -0.6879

Harmonic vibrations (cm^-1): 29, 44, 56, 108, 135, 195, 237, 335, 342, 381, 455, 553, 609, 626, 646, 665, 694, 719, 733, 783, 809, 863, 875, 931, 936, 976, 994, 1022, 1064, 1090, 1095, 1146, 1157, 1190, 1249, 1258, 1275, 1286, 1311, 1357, 1375, 1384, 1396, 1469, 1485, 1489, 1497, 1556, 1643, 3046, 3048, 3078, 3094, 3101, 3139, 3283, 3299
Zero-point energy: 410 kJ/mol
Entropy at 298.15 K (vibrations below 60 cm^-1 counted as 60): 443.1 J/(mol K)
Rotational constants (GHz): 1.666, 0.426, 0.371